Deprotonation enthalpies (calculated, isolated molecules, 298.15 K, ±0.5 kcal/mol):

**CSC1(N)CC1S**

{"ion_formed": "CSC1(N)CC1[S-]", "atom": "S", "deprotonation_enthalpy_kcal_per_mol": 341.9}

**CSC1(NN)CC1**

{"ion_formed": "CSC1([N-]N)CC1", "atom": "N", "deprotonation_enthalpy_kcal_per_mol": 376.8}
{"ion_formed": "CSC1(N[NH-])CC1", "atom": "N", "deprotonation_enthalpy_kcal_per_mol": 389.5}

**CSC1C(NO)C1NO**

{"ion_formed": "CSC1C([N-]O)C1NO", "atom": "N", "deprotonation_enthalpy_kcal_per_mol": 368.2}
{"ion_formed": "CSC1C(N[O-])C1NO", "atom": "O", "deprotonation_enthalpy_kcal_per_mol": 369.6}

**CSC1CC(CCO)C1**

{"ion_formed": "CSC1CC(CC[O-])C1", "atom": "O", "deprotonation_enthalpy_kcal_per_mol": 372.5}